## Enthalpies of isomers of C12H11FO2, computed (gas phase, 298.15 K, ±0.7 kcal/mol)

isomer: ΔH relative to the lowest isomer listed (kcal/mol)
- CC(=O)OCC=C=Cc1ccc(F)cc1: 0.0
- COC(=O)CC=C=Cc1ccc(F)cc1: 3.4
- COC(=O)C=C=CCc1ccc(F)cc1: 4.7
- O=C(/C=C/c1ccc(F)cc1)C[C@@H]1CO1: 12.2